Computed deprotonation enthalpies of CC(C)(C)c1cc(C#N)c(C(N)=O)o1 (gas phase, 298.15 K, machine-learned potential, ±2 kJ/mol)

ion formed: atom; deprotonation enthalpy (kJ/mol)
CC(C)(C)c1cc(C#N)c(C([NH-])=O)o1: N; 1454.1